## Computed reaction enthalpies from bond strengths (gas phase, 298.15 K, bond dissociation enthalpies in kcal/mol, ±0.5 kcal/mol)

CN(C)c1cc(CO)[nH]n1 + water, O → CN(C)c1cc(O)[nH]n1 + methanol, CO; broken C-C in CN(C)c1cc(CO)[nH]n1 106.5, O-H in water, O 118.6; formed C-O in CN(C)c1cc(O)[nH]n1 115.6, C-H in methanol, CO 96.0; ΔH 225.1 - 211.6 = 13.5 kcal/mol

O=C1C=CC=CC1C1CC1 + water, O → O=C1C=CC=CC1O + cyclopropane, C1CC1; broken C-C in O=C1C=CC=CC1C1CC1 66.9, O-H in water, O 118.6; formed C-O in O=C1C=CC=CC1O 64.3, C-H in cyclopropane, C1CC1 108.7; ΔH 185.5 - 173.0 = 12.5 kcal/mol

C=CC1CC(=O)N(CN)C1 + hydrogen peroxide, OO → C=CC1CC(=O)N(O)C1 + NCO; broken N-C in C=CC1CC(=O)N(CN)C1 90.5, O-O in hydrogen peroxide, OO 50.1; formed N-O in C=CC1CC(=O)N(O)C1 69.5, C-O in NCO 92.4; ΔH 140.6 - 161.9 = -21.3 kcal/mol